Bonds broken and formed (computed, gas phase, 298.15 K, bond dissociation enthalpies in kcal/mol, ±0.5 kcal/mol):

CC1(C#N)OCCO1 + N (ammonia) -> CC1(N)OCCO1 + C#N (hydrogen cyanide): ΔH 2.5 kcal/mol
  broken: C-C in CC1(C#N)OCCO1 111.0, N-H in N (ammonia) 107.2
  formed: C-N in CC1(N)OCCO1 89.4, C-H in C#N (hydrogen cyanide) 126.3